Computed reaction energies (isolated molecules, 298.15 K, ±0.6 kcal/mol)

reaction: heat of reaction (kcal/mol) | ΔG (kcal/mol)
- OCc1ccc(S)s1 + ClCl ⇌ OC(Cl)c1ccc(S)s1 + Cl: -31.1 | -30.4
- OCc1ccc(S)s1 + O[N+](=O)[O-] ⇌ O=[N+]([O-])c1cc(S)sc1CO + O: -28.8 | -27.0